# Calculated bonds broken and formed (isolated molecules, 298.15 K, bond dissociation enthalpies in kcal/mol, machine-learned potential, ±0.5 kcal/mol)

O=C(O)COCC1CC1 + ClCl → O=C(O)COC(Cl)C1CC1 + Cl: ΔH -34.8 kcal/mol
  broken: C-H in O=C(O)COCC1CC1 94.9, Cl-Cl in ClCl 57.8
  formed: C-Cl in O=C(O)COC(Cl)C1CC1 84.5, H-Cl in Cl 103.0